# Computed reaction thermochemistry (isolated molecules, 298.15 K, ±0.03 eV)

reaction: type | ΔH (eV) | ΔG (eV)
CSC1C=CNC=C1 + water, O = CSC1C=CNC(O)C1: addition of water to the C=C bond | -0.363 | 0.142
CSC1C=CNC=C1 + chlorine, ClCl = CSC1(Cl)C=CNC=C1 + hydrogen chloride, Cl: chlorination of a saturated carbon | -1.368 | -1.363
CSC1C=CNC=C1 + hydrogen chloride, Cl = CSC1C=CNC(Cl)C1: addition of hydrogen chloride to the C=C bond | -0.437 | 0.027
CSC1C=CNC=C1 + hydrogen bromide, Br = CSC1C=CNC(Br)C1: addition of hydrogen bromide to the C=C bond | -0.539 | -0.076
ClC1C=CNC=C1 + water, O = OC1C=CNC=C1 + hydrogen chloride, Cl: exchange of chlorine for hydroxyl | 0.247 | 0.270
ClC1C=CNC=C1 + hydrogen, [H][H] = ClC1C=CNCC1: hydrogenation of the C=C bond | -0.895 | -0.497
ClC1C=CNC=C1 + water, O = OC1CC(Cl)C=CN1: addition of water to the C=C bond | -0.328 | 0.190
ClC1C=CNC=C1 + hydrogen bromide, Br = ClC1C=CNCC1Br: addition of hydrogen bromide to the C=C bond | -0.340 | 0.143
FC(F)(F)OC1C=CNC=C1 + hydrogen chloride, Cl = FC(F)(F)OC1C=CNC(Cl)C1: addition of hydrogen chloride to the C=C bond | -0.397 | 0.089
FC(F)(F)OC1C=CNC=C1 + hydrogen, [H][H] = FC(F)(F)OC1C=CNCC1: hydrogenation of the C=C bond | -0.902 | -0.505
FC(F)(F)OC1C=CNC=C1 + hydrogen chloride, Cl = FC(F)(F)OC1C=CNCC1Cl: addition of hydrogen chloride to the C=C bond | -0.194 | 0.296
FC(F)(F)OC1C=CNC=C1 + water, O = OC1CNC=CC1OC(F)(F)F: addition of water to the C=C bond | -0.121 | 0.394
FC(F)C1C=CNC=C1 + hydrogen chloride, Cl = FC(F)C1C=CNCC1Cl: addition of hydrogen chloride to the C=C bond | -0.344 | 0.142
FC(F)C1C=CNC=C1 + chlorine, ClCl = FC(F)C1(Cl)C=CNC=C1 + hydrogen chloride, Cl: chlorination of a saturated carbon | -1.401 | -1.368
FC(F)C1C=CNC=C1 + hydrogen chloride, Cl = FC(F)C1C=CNC(Cl)C1: addition of hydrogen chloride to the C=C bond | -0.554 | -0.068
FC(F)C1C=CNC=C1 + methane, C = CC1C=CNC=C1 + FCF: exchange of groups with methane | 0.440 | 0.366
FC1C=CNC=C1 + hydrogen bromide, Br = FC1C=CNC(Br)C1: addition of hydrogen bromide to the C=C bond | -0.469 | 0.008
FC1C=CNC=C1 + water, O = OC1CC(F)C=CN1: addition of water to the C=C bond | -0.335 | 0.181
FC1C=CNC=C1 + bromine, BrBr = FC1C=CNC(Br)C1Br: addition of bromine to the C=C bond | -0.856 | -0.357
FC1C=CNC=C1 + chlorine, ClCl = FC1(Cl)C=CNC=C1 + hydrogen chloride, Cl: chlorination of a saturated carbon | -1.426 | -1.403
FCC1C=CNC=C1 + hydrogen chloride, Cl = FCC1C=CNC(Cl)C1: addition of hydrogen chloride to the C=C bond | -0.585 | -0.098
FCC1C=CNC=C1 + hydrogen bromide, Br = FCC1C=CNCC1Br: addition of hydrogen bromide to the C=C bond | -0.477 | 0.010
FCC1C=CNC=C1 + hydrogen bromide, Br = FCC1C=CNC(Br)C1: addition of hydrogen bromide to the C=C bond | -0.684 | -0.199
FCC1C=CNC=C1 + hydrogen chloride, Cl = FCC1C=CNCC1Cl: addition of hydrogen chloride to the C=C bond | -0.398 | 0.088
Fc1ccc(C2C=CNC=C2)cc1 + water, O = OC1CC(c2ccc(F)cc2)C=CN1: addition of water to the C=C bond | -0.409 | 0.094
Fc1ccc(C2C=CNC=C2)cc1 + chlorine, ClCl = Fc1ccc(C2C=CNC=C2)c(Cl)c1 + hydrogen chloride, Cl: chlorination of the aromatic ring | -1.235 | -1.205
Fc1ccc(C2C=CNC=C2)cc1 + bromine, BrBr = Fc1ccc(C2C=CNC(Br)C2Br)cc1: addition of bromine to the C=C bond | -1.148 | -0.626
Fc1ccc(C2C=CNC=C2)cc1 + hydrogen bromide, Br = Fc1ccc(C2C=CNC(Br)C2)cc1: addition of hydrogen bromide to the C=C bond | -0.689 | -0.203
N#CCC1C=CNC=C1 + hydrogen, [H][H] = N#CCC1C=CNCC1: hydrogenation of the C=C bond | -0.977 | -0.578
N#CCC1C=CNC=C1 + chlorine, ClCl = N#CC(Cl)C1C=CNC=C1 + hydrogen chloride, Cl: chlorination of a saturated carbon | -1.084 | -1.057
N#CCC1C=CNC=C1 + hydrogen chloride, Cl = N#CCC1C=CNCC1Cl: addition of hydrogen chloride to the C=C bond | -0.388 | 0.097
N#CCC1C=CNC=C1 + hydrogen bromide, Br = N#CCC1C=CNC(Br)C1: addition of hydrogen bromide to the C=C bond | -0.652 | -0.165
N#Cc1ccc(C2C=CNC=C2)cc1 + chlorine, ClCl = N#Cc1ccc(C2(Cl)C=CNC=C2)cc1 + hydrogen chloride, Cl: chlorination of a saturated carbon | -1.427 | -1.396
N#Cc1ccc(C2C=CNC=C2)cc1 + hydrogen chloride, Cl = N#Cc1ccc(C2C=CNC(Cl)C2)cc1: addition of hydrogen chloride to the C=C bond | -0.570 | -0.084
N#Cc1ccc(C2C=CNC=C2)cc1 + nitric acid, O[N+](=O)[O-] = N#Cc1ccc(C2C=CNC=C2)cc1[N+](=O)[O-] + water, O: nitration of the aromatic ring with nitric acid | -1.061 | -0.988
N#Cc1ccc(C2C=CNC=C2)cc1 + water, O = N#Cc1ccc(C2C=CNCC2O)cc1: addition of water to the C=C bond | -0.214 | 0.288
NCC1C=CNC=C1 + water, O = NCC1C=CNCC1O: addition of water to the C=C bond | -0.283 | 0.236
NCC1C=CNC=C1 + hydrogen bromide, Br = NCC1C=CNC(Br)C1: addition of hydrogen bromide to the C=C bond | -0.635 | -0.169
NCC1C=CNC=C1 + hydrogen bromide, Br = NCC1C=CNCC1Br: addition of hydrogen bromide to the C=C bond | -0.474 | 0.001
NCC1C=CNC=C1 + methane, C = CC1C=CNC=C1 + methylamine, CN: exchange of groups with methane | 0.285 | 0.185
Nc1ccc(C2C=CNC=C2)cc1 + hydrogen chloride, Cl = Nc1ccc(C2C=CNC(Cl)C2)cc1: addition of hydrogen chloride to the C=C bond | -0.600 | -0.118
Nc1ccc(C2C=CNC=C2)cc1 + hydrogen bromide, Br = Nc1ccc(C2C=CNC(Br)C2)cc1: addition of hydrogen bromide to the C=C bond | -0.705 | -0.218
Nc1ccc(C2C=CNC=C2)cc1 + hydrogen, [H][H] = Nc1ccc(C2C=CNCC2)cc1: hydrogenation of the C=C bond | -0.982 | -0.584
Nc1ccc(C2C=CNC=C2)cc1 + nitric acid, O[N+](=O)[O-] = Nc1ccc(C2C=CNC=C2)c([N+](=O)[O-])c1 + water, O: nitration of the aromatic ring with nitric acid | -1.259 | -1.180
O=[N+]([O-])C1C=CNC=C1 + water, O = O=[N+]([O-])C1C=CNCC1O: addition of water to the C=C bond | -0.152 | 0.371
O=[N+]([O-])C1C=CNC=C1 + 3 hydrogen, [H][H] = NC1C=CNC=C1 + 2 water, O: reduction of the nitro group with hydrogen | -4.420 | -4.272
O=[N+]([O-])C1C=CNC=C1 + chlorine, ClCl = O=[N+]([O-])C1(Cl)C=CNC=C1 + hydrogen chloride, Cl: chlorination of a saturated carbon | -1.263 | -1.233
O=[N+]([O-])C1C=CNC=C1 + bromine, BrBr = O=[N+]([O-])C1C=CNC(Br)C1Br: addition of bromine to the C=C bond | -0.902 | -0.385